**Effects of one substituent (calculated, gas phase, 298.15 K, from a machine-learned potential, ±2 kJ/mol)**

**Bond dissociation enthalpy**

substituent: molecule | product | bond dissociation enthalpy (kJ/mol)
cyclopropyl: ClCCc1cccc(C2CC2)c1 | Cl[CH]Cc1cccc(C2CC2)c1 + [H] | 409
cyano: N#Cc1cccc(CCCl)c1 | N#Cc1cccc(C[CH]Cl)c1 + [H] | 409
carboxy: O=C(O)c1cccc(CCCl)c1 | O=C(O)c1cccc(C[CH]Cl)c1 + [H] | 410
ethynyl: C#Cc1cccc(CCCl)c1 | C#Cc1cccc(C[CH]Cl)c1 + [H] | 410
acetyl: CC(=O)c1cccc(CCCl)c1 | CC(=O)c1cccc(C[CH]Cl)c1 + [H] | 410
vinyl: C=Cc1cccc(CCCl)c1 | C=Cc1cccc(C[CH]Cl)c1 + [H] | 410
methylthio: CSc1cccc(CCCl)c1 | CSc1cccc(C[CH]Cl)c1 + [H] | 410
nitro: O=[N+]([O-])c1cccc(CCCl)c1 | O=[N+]([O-])c1cccc(C[CH]Cl)c1 + [H] | 410
trifluoromethyl: FC(F)(F)c1cccc(CCCl)c1 | FC(F)(F)c1cccc(C[CH]Cl)c1 + [H] | 410
carbamoyl: NC(=O)c1cccc(CCCl)c1 | NC(=O)c1cccc(C[CH]Cl)c1 + [H] | 410
hydroxymethyl: OCc1cccc(CCCl)c1 | OCc1cccc(C[CH]Cl)c1 + [H] | 410
mercapto: Sc1cccc(CCCl)c1 | Sc1cccc(C[CH]Cl)c1 + [H] | 410
methoxycarbonyl: COC(=O)c1cccc(CCCl)c1 | COC(=O)c1cccc(C[CH]Cl)c1 + [H] | 410
methylsulfonyl: CS(=O)(=O)c1cccc(CCCl)c1 | CS(=O)(=O)c1cccc(C[CH]Cl)c1 + [H] | 410
H: ClCCc1ccccc1 | Cl[CH]Cc1ccccc1 + [H] | 410
methyl: Cc1cccc(CCCl)c1 | Cc1cccc(C[CH]Cl)c1 + [H] | 410
phenyl: ClCCc1cccc(-c2ccccc2)c1 | Cl[CH]Cc1cccc(-c2ccccc2)c1 + [H] | 410
methoxy: COc1cccc(CCCl)c1 | COc1cccc(C[CH]Cl)c1 + [H] | 410
bromo: ClCCc1cccc(Br)c1 | Cl[CH]Cc1cccc(Br)c1 + [H] | 410
chloro: ClCCc1cccc(Cl)c1 | Cl[CH]Cc1cccc(Cl)c1 + [H] | 410
dimethylamino: CN(C)c1cccc(CCCl)c1 | CN(C)c1cccc(C[CH]Cl)c1 + [H] | 410
formyl: O=Cc1cccc(CCCl)c1 | O=Cc1cccc(C[CH]Cl)c1 + [H] | 410
acetamido: CC(=O)Nc1cccc(CCCl)c1 | CC(=O)Nc1cccc(C[CH]Cl)c1 + [H] | 410
aminomethyl: NCc1cccc(CCCl)c1 | NCc1cccc(C[CH]Cl)c1 + [H] | 410
isopropyl: CC(C)c1cccc(CCCl)c1 | CC(C)c1cccc(C[CH]Cl)c1 + [H] | 411
ethyl: CCc1cccc(CCCl)c1 | CCc1cccc(C[CH]Cl)c1 + [H] | 411
hydroxy: Oc1cccc(CCCl)c1 | Oc1cccc(C[CH]Cl)c1 + [H] | 411
tert-butyl: CC(C)(C)c1cccc(CCCl)c1 | CC(C)(C)c1cccc(C[CH]Cl)c1 + [H] | 411
benzyl: ClCCc1cccc(Cc2ccccc2)c1 | Cl[CH]Cc1cccc(Cc2ccccc2)c1 + [H] | 411
fluoro: Fc1cccc(CCCl)c1 | Fc1cccc(C[CH]Cl)c1 + [H] | 411
amino: Nc1cccc(CCCl)c1 | Nc1cccc(C[CH]Cl)c1 + [H] | 411
acetoxy: CC(=O)Oc1cccc(CCCl)c1 | CC(=O)Oc1cccc(C[CH]Cl)c1 + [H] | 411

H: CC(=O)Nc1cccc(C=O)c1 | C[C]=O + [NH]c1cccc(C=O)c1 | 352
tert-butyl: CC(C)(C)CC(=O)Nc1cccc(C=O)c1 | CC(C)(C)C[C]=O + [NH]c1cccc(C=O)c1 | 352
methyl: CCC(=O)Nc1cccc(C=O)c1 | CC[C]=O + [NH]c1cccc(C=O)c1 | 352
ethyl: CCCC(=O)Nc1cccc(C=O)c1 | CCC[C]=O + [NH]c1cccc(C=O)c1 | 354
isopropyl: CC(C)CC(=O)Nc1cccc(C=O)c1 | CC(C)C[C]=O + [NH]c1cccc(C=O)c1 | 354
bromo: O=Cc1cccc(NC(=O)CBr)c1 | [NH]c1cccc(C=O)c1 + O=[C]CBr | 356
vinyl: C=CCC(=O)Nc1cccc(C=O)c1 | C=CC[C]=O + [NH]c1cccc(C=O)c1 | 356
trifluoromethyl: O=Cc1cccc(NC(=O)CC(F)(F)F)c1 | [NH]c1cccc(C=O)c1 + O=[C]CC(F)(F)F | 357
cyclopropyl: O=Cc1cccc(NC(=O)CC2CC2)c1 | [NH]c1cccc(C=O)c1 + O=[C]CC1CC1 | 358
hydroxymethyl: O=Cc1cccc(NC(=O)CCO)c1 | [NH]c1cccc(C=O)c1 + O=[C]CCO | 359
acetoxy: CC(=O)OCC(=O)Nc1cccc(C=O)c1 | CC(=O)OC[C]=O + [NH]c1cccc(C=O)c1 | 359
mercapto: O=Cc1cccc(NC(=O)CS)c1 | [NH]c1cccc(C=O)c1 + O=[C]CS | 360
chloro: O=Cc1cccc(NC(=O)CCl)c1 | [NH]c1cccc(C=O)c1 + O=[C]CCl | 361
amino: NCC(=O)Nc1cccc(C=O)c1 | NC[C]=O + [NH]c1cccc(C=O)c1 | 362
phenyl: O=Cc1cccc(NC(=O)Cc2ccccc2)c1 | [NH]c1cccc(C=O)c1 + O=[C]Cc1ccccc1 | 362
hydroxy: O=Cc1cccc(NC(=O)CO)c1 | [NH]c1cccc(C=O)c1 + O=[C]CO | 362
methylthio: CSCC(=O)Nc1cccc(C=O)c1 | CSC[C]=O + [NH]c1cccc(C=O)c1 | 363
aminomethyl: NCCC(=O)Nc1cccc(C=O)c1 | NCC[C]=O + [NH]c1cccc(C=O)c1 | 364
dimethylamino: CN(C)CC(=O)Nc1cccc(C=O)c1 | CN(C)C[C]=O + [NH]c1cccc(C=O)c1 | 364
nitro: O=Cc1cccc(NC(=O)C[N+](=O)[O-])c1 | [NH]c1cccc(C=O)c1 + O=[C]C[N+](=O)[O-] | 364
formyl: O=CCC(=O)Nc1cccc(C=O)c1 | O=[C]CC=O + [NH]c1cccc(C=O)c1 | 365
acetyl: CC(=O)CC(=O)Nc1cccc(C=O)c1 | CC(=O)C[C]=O + [NH]c1cccc(C=O)c1 | 365
methoxy: COCC(=O)Nc1cccc(C=O)c1 | COC[C]=O + [NH]c1cccc(C=O)c1 | 366
ethynyl: C#CCC(=O)Nc1cccc(C=O)c1 | C#CC[C]=O + [NH]c1cccc(C=O)c1 | 367
cyano: N#CCC(=O)Nc1cccc(C=O)c1 | N#CC[C]=O + [NH]c1cccc(C=O)c1 | 367
carbamoyl: NC(=O)CC(=O)Nc1cccc(C=O)c1 | NC(=O)C[C]=O + [NH]c1cccc(C=O)c1 | 367
fluoro: O=Cc1cccc(NC(=O)CF)c1 | [NH]c1cccc(C=O)c1 + O=[C]CF | 368
carboxy: O=Cc1cccc(NC(=O)CC(=O)O)c1 | [NH]c1cccc(C=O)c1 + O=[C]CC(=O)O | 368
methoxycarbonyl: COC(=O)CC(=O)Nc1cccc(C=O)c1 | COC(=O)C[C]=O + [NH]c1cccc(C=O)c1 | 369
acetamido: CC(=O)NCC(=O)Nc1cccc(C=O)c1 | CC(=O)NC[C]=O + [NH]c1cccc(C=O)c1 | 371
methylsulfonyl: CS(=O)(=O)CC(=O)Nc1cccc(C=O)c1 | CS(=O)(=O)C[C]=O + [NH]c1cccc(C=O)c1 | 373

**Proton affinity**

substituent: molecule | product | proton affinity (kJ/mol)
nitro: O=[N+]([O-])c1ccc(S)nn1 | O=[N+]([O-])c1ccc(S)[nH+]n1 | 855
cyano: N#Cc1ccc(S)nn1 | N#Cc1ccc(S)[nH+]n1 | 861
trifluoromethyl: FC(F)(F)c1ccc(S)nn1 | FC(F)(F)c1ccc(S)[nH+]n1 | 875
methylsulfonyl: CS(=O)(=O)c1ccc(S)nn1 | CS(=O)(=O)c1ccc(S)[nH+]n1 | 876
carboxy: O=C(O)c1ccc(S)nn1 | O=C(O)c1ccc(S)[nH+]n1 | 881
fluoro: Fc1ccc(S)nn1 | Fc1ccc(S)[nH+]n1 | 885
formyl: O=Cc1ccc(S)nn1 | O=Cc1ccc(S)[nH+]n1 | 885
chloro: Sc1ccc(Cl)nn1 | Sc1ccc(Cl)n[nH+]1 | 892
carbamoyl: NC(=O)c1ccc(S)nn1 | NC(=O)c1ccc(S)[nH+]n1 | 893
bromo: Sc1ccc(Br)nn1 | Sc1ccc(Br)n[nH+]1 | 894
acetyl: CC(=O)c1ccc(S)nn1 | CC(=O)c1ccc(S)[nH+]n1 | 897
methoxycarbonyl: COC(=O)c1ccc(S)nn1 | COC(=O)c1ccc(S)[nH+]n1 | 905
ethynyl: C#Cc1ccc(S)nn1 | C#Cc1ccc(S)[nH+]n1 | 908
hydroxy: Oc1ccc(S)nn1 | Oc1ccc(S)[nH+]n1 | 910
H: Sc1cccnn1 | Sc1cccn[nH+]1 | 910
mercapto: Sc1ccc(S)nn1 | Sc1ccc(S)[nH+]n1 | 911
acetoxy: CC(=O)Oc1ccc(S)nn1 | CC(=O)Oc1ccc(S)[nH+]n1 | 915
hydroxymethyl: OCc1ccc(S)nn1 | OCc1ccc(S)[nH+]n1 | 920
vinyl: C=Cc1ccc(S)nn1 | C=Cc1ccc(S)[nH+]n1 | 924
acetamido: CC(=O)Nc1ccc(S)nn1 | CC(=O)Nc1ccc(S)[nH+]n1 | 924
methyl: Cc1ccc(S)nn1 | Cc1ccc(S)[nH+]n1 | 927
methoxy: COc1ccc(S)nn1 | COc1ccc(S)[nH+]n1 | 927
methylthio: CSc1ccc(S)nn1 | CSc1ccc(S)[nH+]n1 | 927
ethyl: CCc1ccc(S)nn1 | CCc1ccc(S)[nH+]n1 | 930
cyclopropyl: Sc1ccc(C2CC2)nn1 | Sc1ccc(C2CC2)n[nH+]1 | 932
phenyl: Sc1ccc(-c2ccccc2)nn1 | Sc1ccc(-c2ccccc2)n[nH+]1 | 932
isopropyl: CC(C)c1ccc(S)nn1 | CC(C)c1ccc(S)[nH+]n1 | 933
aminomethyl: NCc1ccc(S)nn1 | NCc1ccc(S)[nH+]n1 | 934
benzyl: Sc1ccc(Cc2ccccc2)nn1 | Sc1ccc(Cc2ccccc2)n[nH+]1 | 935
tert-butyl: CC(C)(C)c1ccc(S)nn1 | CC(C)(C)c1ccc(S)[nH+]n1 | 936
amino: Nc1ccc(S)nn1 | Nc1ccc(S)[nH+]n1 | 941
dimethylamino: CN(C)c1ccc(S)nn1 | CN(C)c1ccc(S)[nH+]n1 | 961